# Isomers (computed, isolated molecules, 298.15 K, from a machine-learned potential, ±0.7 kcal/mol)

## C9H7F3NP

isomer,relative enthalpy (kcal/mol)
N#C[P@H]Cc1ccc(C(F)(F)F)cc1,0.0
N#Cc1ccc([P@H]CC(F)(F)F)cc1,0.2
N#CC[P@H]c1ccc(C(F)(F)F)cc1,1.9

## C11H18N4O3

isomer,relative enthalpy (kcal/mol)
N#C[C@]1(CCO)NC[C@H]2NCCC[C@H]2N1C(=O)O,0.0
CCC(=O)c1c(N)cc(N)nc1C[C@](C)(O)NO,9.4
CC(=O)N(C[C@H]1CC[C@H](N)O[C@@H]1C)c1ncon1,15.2
COC(=O)c1nnc([C@](C)(C(C)C)[N@]2C[C@H]2O)[nH]1,28.9
CC1(C)[C@H](CO)CN(/C=N/O)[C@H]1Cc1conn1,79.5
C=CN1C[C@H](C=O)C[C@H]2[C@H]1CN[C@H]([N+](=O)[O-])N2C,92.4